Isomers, computed (isolated molecules, 298.15 K)

C8H12O2 (±0.009 eV)

isomer: ΔH relative to the lowest isomer listed (eV)
- O=C(O)[C@H]1C[C@@H]1C1CCC1: 0.000
- O=C(O)[C@H]1C[C@H]1C1CCC1: 0.048

C17H16 (±0.012 eV)

- C=C(/C=C/c1ccc(C)cc1)c1ccccc1: 0.000
- C=C(/C=C\c1ccc(C)cc1)c1ccccc1: 0.129

C6H12BNO4 (±0.01 eV)

- CN(C)/C(O)=C/C(=O)CB(O)O: 0.000
- CN(C)/C(O)=C\C(=O)CB(O)O: 0.656

C10H12O (±0.02 eV)

- CCC(=O)c1cccc(C)c1: 0.000
- OCc1ccc2c(c1)CCC2: 0.213
- CC[C@H](C=O)c1ccccc1: 0.402
- Cc1ccc(C2CC2)cc1O: 0.891
- CC#CCCCc1ccco1: 2.358

C7H6ClNO2 (±0.02 eV)

- O=C(O)Cc1ncccc1Cl: 0.000
- COC(=O)c1cncc(Cl)c1: 0.513
- O=[N+]([O-])Cc1cccc(Cl)c1: 3.109
- O=[N+]([O-])c1ccc(CCl)cc1: 3.112
- O=[N+]([O-])c1cccc(CCl)c1: 3.115

C15H17N (±0.03 eV)

- CC(C)c1ncccc1Cc1ccccc1: 0.000
- CC(C)c1cccnc1Cc1ccccc1: 0.013
- CC(C)(C)c1ncccc1-c1ccccc1: 0.141
- C#CC1(/C=N/c2ccccc2)CCCCC1: 2.104

C5H8BrNO (±0.016 eV)

- O=C1C[C@H](Br)CCN1: 0.000
- CCC[C@](O)(Br)C#N: 1.005
- C/N=C(\CBr)C(C)=O: 1.238
- NC/C=C/C(=O)CBr: 1.406
- CN(/C=C/C=O)CBr: 1.420
- COC[C@H](C#N)CBr: 1.448
- OCC/C=C/C=N/Br: 2.374
- C=CCC[C@H](Br)N=O: 3.528

C13H13N7O2S (±0.014 eV)

- C[C@H](CS(N)(=O)=O)c1cc(/C=C\c2cnnnc2C#N)cnn1: 0.000
- C[C@H](CS(N)(=O)=O)c1cc(/C=C/c2cnnnc2C#N)cnn1: 0.072